Distorted molecules, calculated forces (eV/Å, ±0.009) and positions (Å). Atoms in the order of the SMILES, hydrogens last

Cc1ccc(CC(=O)Cc2ccc(Cl)cc2)cc1

Energy above the relaxed shape: 6.90 eV

atom,Fx (eV/Å),Fy (eV/Å),Fz (eV/Å),x (Å),y (Å),z (Å)
C1,2.51,-14.37,-1.59,0.84,2.57,2.70
C2,1.61,-2.68,-1.38,0.94,1.87,1.37
C3,0.40,-3.74,0.56,0.61,2.55,0.20
C4,-0.25,3.55,-4.27,0.72,1.76,-0.95
C5,-4.07,7.85,0.18,1.39,0.50,-1.21
C6,3.98,-4.61,-4.63,1.36,-0.03,-2.48
C7,-2.17,0.81,-0.89,0.43,-1.30,-2.63
O8,0.74,1.35,0.73,0.68,-2.41,-3.06
C9,2.90,1.97,2.97,-1.09,-0.94,-2.34
C10,1.50,-1.93,-7.75,-1.33,-1.12,-0.70
C11,2.25,-2.02,-2.33,-1.07,-2.40,-0.22
C12,-0.31,0.64,1.43,-1.16,-2.64,1.08
C13,1.70,-9.03,1.91,-1.60,-1.54,1.91
Cl14,0.04,0.19,1.51,-1.99,-2.03,3.49
C15,-2.24,10.78,-3.46,-2.05,-0.53,1.37
C16,-1.32,2.61,5.13,-1.83,-0.14,-0.04
C17,1.70,-4.94,3.54,1.75,-0.03,-0.09
C18,-0.39,4.37,4.57,1.44,0.47,1.13
H19,-10.93,9.43,-0.36,0.15,3.09,2.67
H20,0.56,0.90,-0.38,0.51,1.74,3.40
H21,7.46,3.38,2.82,1.65,2.88,3.02
H22,-0.42,1.65,-0.53,0.04,3.41,0.29
H23,0.54,-2.32,1.52,0.42,2.48,-1.87
H24,-0.57,-0.31,0.68,1.27,0.67,-3.33
H25,-2.28,0.68,0.11,2.48,-0.46,-2.66
H26,-0.33,-2.00,0.26,-1.20,0.19,-2.60
H27,-1.15,-0.55,-0.69,-1.63,-1.65,-2.89
H28,-1.61,1.73,1.00,-0.53,-3.21,-0.88
H29,0.36,-0.47,0.59,-1.02,-3.63,1.46
H30,-0.27,-0.81,-0.16,-2.37,0.33,1.99
H31,-0.30,-1.56,-0.30,-1.88,0.96,-0.26
H32,0.35,-0.19,0.32,2.13,-1.04,-0.14
H33,0.00,-0.37,-1.11,1.69,0.01,2.11

C=CC/C=C/O[C@H](C=C)CC#N

Energy above the relaxed shape: 7.21 eV

atom,Fx (eV/Å),Fy (eV/Å),Fz (eV/Å),x (Å),y (Å),z (Å)
C1,-2.59,1.60,-1.42,-0.66,0.69,-4.13
C2,9.48,-5.74,-5.51,-0.68,1.48,-2.96
C3,-4.66,-1.19,-3.30,0.71,1.41,-2.11
C4,-0.38,-0.94,-2.69,0.61,0.68,-0.92
C5,0.07,-2.55,7.90,0.64,1.29,0.16
O6,-1.50,0.27,-1.93,0.58,0.72,1.51
C7,8.20,0.63,1.22,0.07,-0.63,1.66
C8,-5.55,-3.92,-3.88,-1.28,-0.87,1.63
C9,-0.91,6.11,4.18,-1.71,-2.05,0.75
C10,-1.11,-6.50,-5.39,0.60,-0.84,3.35
C11,10.65,-2.24,0.22,1.90,-0.46,3.44
N12,-7.46,1.92,0.21,3.14,-0.66,3.42
H13,-0.04,0.73,1.77,0.14,0.25,-4.79
H14,1.77,0.39,2.51,-1.61,0.59,-4.89
H15,-7.16,2.19,3.62,-1.49,1.66,-2.53
H16,2.04,-0.30,-1.47,1.30,0.89,-2.78
H17,1.85,4.12,0.40,0.89,2.35,-1.88
H18,-1.02,-4.47,-0.32,0.11,-0.18,-0.91
H19,0.77,5.31,0.59,0.60,2.25,0.30
H20,-1.94,0.81,1.73,0.79,-1.27,0.94
H21,0.92,-1.62,-0.97,-1.98,-0.12,2.16
H22,1.25,-0.78,-0.19,-2.82,-2.09,0.66
H23,0.15,-0.50,-0.32,-0.95,-2.55,0.21
H24,-4.52,4.38,3.20,-0.08,-0.28,3.72
H25,1.72,2.29,-0.14,0.21,-1.96,3.56

C=C[C@H](N/C=C\[C@H]1CO1)OC(C)=O

Energy above the relaxed shape: 0.43 eV

atom,Fx (eV/Å),Fy (eV/Å),Fz (eV/Å),x (Å),y (Å),z (Å)
C1,0.16,-1.68,1.61,0.51,1.04,-3.18
C2,0.62,2.47,0.27,0.88,1.54,-2.00
C3,-0.91,0.23,-1.72,1.05,0.81,-0.68
N4,0.69,-0.77,1.31,0.44,-0.46,-0.78
C5,-1.40,0.92,-1.44,0.77,-1.43,0.21
C6,0.72,-0.01,0.57,0.01,-2.48,0.52
C7,0.20,0.56,-0.50,-1.32,-2.86,0.05
C8,-1.89,0.83,2.50,-2.50,-2.06,0.33
O9,0.33,0.05,-1.47,-1.91,-1.95,-0.91
O10,0.93,-1.05,0.15,0.41,1.71,0.31
C11,-1.53,2.07,-0.29,1.02,1.66,1.53
C12,-0.68,-0.45,0.25,0.27,2.56,2.47
O13,1.09,-1.03,0.23,2.02,1.08,1.78
H14,-0.08,0.02,-0.26,0.32,-0.02,-3.23
H15,-0.13,0.92,-1.14,0.45,1.62,-4.04
H16,-0.23,-1.52,0.14,1.09,2.65,-1.95
H17,-0.16,0.21,0.21,2.10,0.67,-0.44
H18,0.04,0.12,0.03,-0.52,-0.51,-1.11
H19,0.50,-0.13,0.31,1.70,-1.23,0.69
H20,0.21,-0.49,0.45,0.43,-3.13,1.25
H21,-0.10,-0.65,-0.13,-1.46,-3.88,-0.20
H22,-0.06,-1.00,-0.84,-2.40,-1.17,1.01
H23,0.97,0.38,-0.13,-3.52,-2.54,0.36
H24,-0.36,0.19,-0.46,0.77,2.54,3.45
H25,0.75,0.27,0.16,-0.78,2.17,2.54
H26,0.30,-0.46,0.19,0.17,3.58,2.06

CSc1ccc(C(F)F)cc1

Energy above the relaxed shape: 1.58 eV

atom,Fx (eV/Å),Fy (eV/Å),Fz (eV/Å),x (Å),y (Å),z (Å)
C1,0.88,1.58,-0.56,2.28,-0.06,-2.66
S2,-0.92,-0.86,-0.91,2.69,0.76,-1.02
C3,0.33,4.38,-0.74,1.14,0.39,-0.19
C4,-2.18,-11.38,1.90,0.37,1.58,0.25
C5,2.05,7.18,-1.91,-0.79,1.15,1.00
C6,-2.09,-3.26,1.55,-1.22,-0.08,1.13
C7,-0.94,2.22,-3.74,-2.46,-0.35,1.96
F8,0.99,-0.43,0.04,-3.41,0.67,1.79
F9,-0.72,-1.94,-0.89,-3.06,-1.45,1.59
C10,0.43,-2.80,-0.50,-0.49,-1.13,0.64
C11,-0.85,-0.87,1.09,0.69,-0.88,-0.08
H12,0.01,-0.47,0.15,2.21,-1.12,-2.55
H13,-1.25,-0.35,0.80,3.17,0.19,-3.33
H14,0.94,-0.21,0.54,1.34,0.34,-3.10
H15,1.93,6.24,-0.91,0.65,2.48,0.12
H16,-0.07,-0.79,0.30,-1.38,2.02,1.32
H17,1.01,0.02,4.27,-2.32,-0.43,2.94
H18,0.20,1.86,-0.33,-0.78,-2.22,0.81
H19,0.25,-0.12,-0.16,1.26,-1.72,-0.43